Bond dissociation enthalpy by substituent (computed, isolated molecules, 298.15 K, from a machine-learned potential, ±2 kJ/mol)

| substituent | molecule | product | bond dissociation enthalpy (kJ/mol) |
| --- | --- | --- | --- |
| tert-butyl | Cc1ccc(C(C)(C)C)cc1 | Cc1c[c]c(C(C)(C)C)cc1 + [H] | 465.0 |
| methylthio | CSc1ccc(C)cc1 | CSc1[c]cc(C)cc1 + [H] | 465.6 |
| aminomethyl | Cc1ccc(CN)cc1 | Cc1c[c]c(CN)cc1 + [H] | 469.7 |
| cyclobutyl | Cc1ccc(C2CCC2)cc1 | Cc1c[c]c(C2CCC2)cc1 + [H] | 470.1 |
| methoxy | COc1ccc(C)cc1 | COc1[c]cc(C)cc1 + [H] | 470.2 |
| mercapto | Cc1ccc(S)cc1 | Cc1c[c]c(S)cc1 + [H] | 471.3 |
| hydroxymethyl | Cc1ccc(CO)cc1 | Cc1c[c]c(CO)cc1 + [H] | 471.4 |
| carboxymethyl | Cc1ccc(CC(=O)O)cc1 | Cc1c[c]c(CC(=O)O)cc1 + [H] | 471.5 |
| trifluoromethyl | Cc1ccc(C(F)(F)F)cc1 | Cc1c[c]c(C(F)(F)F)cc1 + [H] | 476.5 |
| chloro | Cc1ccc(Cl)cc1 | Cc1c[c]c(Cl)cc1 + [H] | 478.1 |
| cyano | Cc1ccc(C#N)cc1 | Cc1c[c]c(C#N)cc1 + [H] | 478.3 |
| formyl | Cc1ccc(C=O)cc1 | Cc1c[c]c(C=O)cc1 + [H] | 480.1 |

| substituent | molecule | product | bond dissociation enthalpy (kJ/mol) |
| --- | --- | --- | --- |
| dimethylamino | CN(C)c1c[nH]c2cc(C#N)ccc12 | CN(C)C1=C[N]c2cc(C#N)ccc21 + [H] | 337.5 |
| hydroxy | N#Cc1ccc2c(O)c[nH]c2c1 | N#Cc1ccc2c(c1)[N]C=C2O + [H] | 355.8 |
| methoxy | COc1c[nH]c2cc(C#N)ccc12 | COC1=C[N]c2cc(C#N)ccc21 + [H] | 356.6 |
| methylthio | CSc1c[nH]c2cc(C#N)ccc12 | CSC1=C[N]c2cc(C#N)ccc21 + [H] | 360.4 |
| vinyl | C=Cc1c[nH]c2cc(C#N)ccc12 | C=CC1=C[N]c2cc(C#N)ccc21 + [H] | 364.8 |
| cyclopropyl | N#Cc1ccc2c(C3CC3)c[nH]c2c1 | N#Cc1ccc2c(c1)[N]C=C2C1CC1 + [H] | 373.8 |
| fluoro | N#Cc1ccc2c(F)c[nH]c2c1 | N#Cc1ccc2c(c1)[N]C=C2F + [H] | 375.0 |
| ethynyl | C#Cc1c[nH]c2cc(C#N)ccc12 | C#CC1=C[N]c2cc(C#N)ccc21 + [H] | 377.0 |
| ethyl | CCc1c[nH]c2cc(C#N)ccc12 | CCC1=C[N]c2cc(C#N)ccc21 + [H] | 383.2 |
| H | N#Cc1ccc2cc[nH]c2c1 | N#Cc1ccc2c(c1)[N]C=C2 + [H] | 394.1 |
| carbamoyl | N#Cc1ccc2c(C(N)=O)c[nH]c2c1 | N#Cc1ccc2c(c1)[N]C=C2C(N)=O + [H] | 394.9 |
| acetyl | CC(=O)c1c[nH]c2cc(C#N)ccc12 | CC(=O)C1=C[N]c2cc(C#N)ccc21 + [H] | 399.1 |

| substituent | molecule | product | bond dissociation enthalpy (kJ/mol) |
| --- | --- | --- | --- |
| trifluoromethyl | O=CN(CCC(=O)O)CC(F)(F)F | O=[C]N(CCC(=O)O)CC(F)(F)F + [H] | 389.7 |
| 4-chlorophenyl | O=CN(CCC(=O)O)Cc1ccc(Cl)cc1 | O=[C]N(CCC(=O)O)Cc1ccc(Cl)cc1 + [H] | 395.8 |
| methoxycarbonyl | COC(=O)CN(C=O)CCC(=O)O | COC(=O)CN([C]=O)CCC(=O)O + [H] | 396.0 |
| tert-butyl | CC(C)(C)CN(C=O)CCC(=O)O | CC(C)(C)CN([C]=O)CCC(=O)O + [H] | 396.3 |
| dimethylphosphino | CP(C)CN(C=O)CCC(=O)O | CP(C)CN([C]=O)CCC(=O)O + [H] | 396.4 |
| H | CN(C=O)CCC(=O)O | CN([C]=O)CCC(=O)O + [H] | 396.5 |
| silyl | O=CN(C[SiH3])CCC(=O)O | O=[C]N(C[SiH3])CCC(=O)O + [H] | 396.6 |
| difluoromethyl | O=CN(CCC(=O)O)CC(F)F | O=[C]N(CCC(=O)O)CC(F)F + [H] | 398.1 |
| chloro | O=CN(CCl)CCC(=O)O | O=[C]N(CCl)CCC(=O)O + [H] | 398.8 |